# Calculated reaction enthalpies from bond strengths (isolated molecules, 298.15 K, bond dissociation enthalpies in kcal/mol, from a machine-learned potential, ±0.5 kcal/mol)

CC(=O)NCC(C)(C)N(C)C + C -> CC(C)=O + CN(C)C(C)(C)CN
Broken: C-N in CC(=O)NCC(C)(C)N(C)C 97.7, C-H in C 104.7
Formed: C-C in CC(C)=O 84.2, N-H in CN(C)C(C)(C)CN 99.6
ΔH = 202.4 - 183.8 = 18.6 kcal/mol

CC(=O)NCC(C)(C)O + [H][H] -> CC(C)O + CNC(C)=O
Broken: C-C in CC(=O)NCC(C)(C)O 82.0, H-H in [H][H] 104.1
Formed: C-H in CC(C)O 94.0, C-H in CNC(C)=O 93.7
ΔH = 186.1 - 187.7 = -1.6 kcal/mol

CC(=O)NCC(C)(C)OC(C)=O + Br -> CBr + CC(=O)NCC(C)OC(C)=O
Broken: C-C in CC(=O)NCC(C)(C)OC(C)=O 89.6, Br-H in Br 87.2
Formed: C-Br in CBr 70.2, C-H in CC(=O)NCC(C)OC(C)=O 98.6
ΔH = 176.8 - 168.8 = 8.0 kcal/mol

CC(=O)NCC(C)(C)S + S -> CC(=O)S + CC(C)(S)CN
Broken: C-N in CC(=O)NCC(C)(C)S 96.9, S-H in S 90.9
Formed: C-S in CC(=O)S 74.1, N-H in CC(C)(S)CN 99.5
ΔH = 187.8 - 173.6 = 14.2 kcal/mol